Reaction thermochemistry, calculated (gas phase, 298.15 K, from a machine-learned potential, ±0.6 kcal/mol):

reaction: type; ΔH (kcal/mol); ΔG (kcal/mol)
- O=Cc1n[nH]c(O)c1[N+](=O)[O-] + O = O=Cc1cc(O)[nH]n1 + O[N+](=O)[O-]: reverse of the nitration of the aromatic ring with nitric acid; 27.5; 25.5
- N#CC(O)c1cc(O)[nH]n1 = O=Cc1cc(O)[nH]n1 + C#N: reverse of the addition of hydrogen cyanide to the carbonyl group; 9.8; -0.9
- O=Cc1[nH]nc(O)c1Cl + Cl = O=Cc1cc(O)n[nH]1 + ClCl: reverse of the chlorination of the aromatic ring; 24.4; 24.0
- ON=Cc1cc(O)n[nH]1 + O = O=Cc1cc(O)n[nH]1 + NO: reverse of the oxime formation; 14.1; 12.4
- OCc1ccn[nH]1 = O=Cc1ccn[nH]1 + [H][H]: reverse of the hydrogenation of the C=O bond; 14.2; 6.0
- O=Cc1cc(Cl)n[nH]1 + Cl = O=Cc1ccn[nH]1 + ClCl: reverse of the chlorination of the aromatic ring; 26.6; 26.2